# Computed conformers (gas phase, atoms numbered as in the SMILES, hydrogens last, ±0.1 kcal/mol)

## O=COC[C@@](O)(C(=O)Nc1cnno1)[C@@H]1C[C@@H](/C=N\O)CN1

conformer: shape | energy above the lowest (kcal/mol)
1: O1-C2-O3-C4 -1°; C2-O3-C4-C5 -170°; O3-C4-C5-O6 69°; C4-C5-O6-H26 -101°; C4-C5-C7-O8 59°; hydrogen bond O6-H···N22 1.96 Å | 0.00
2: O1-C2-O3-C4 -2°; C2-O3-C4-C5 -165°; O3-C4-C5-O6 70°; C4-C5-O6-H26 96°; C4-C5-C7-O8 -98°; hydrogen bond O6-H···O8 2.02 Å; hydrogen bond N9-H···N22 1.97 Å | 3.25
3: O1-C2-O3-C4 -1°; C2-O3-C4-C5 -175°; O3-C4-C5-O6 70°; C4-C5-O6-H26 -147°; C4-C5-C7-O8 62°; hydrogen bond O6-H···N22 2.23 Å | 3.66
4: O1-C2-O3-C4 -4°; C2-O3-C4-C5 -111°; O3-C4-C5-O6 67°; C4-C5-O6-H26 -147°; C4-C5-C7-O8 61°; hydrogen bond O6-H···N22 2.19 Å | 3.67
5: O1-C2-O3-C4 -8°; C2-O3-C4-C5 84°; O3-C4-C5-O6 -72°; C4-C5-O6-H26 7°; C4-C5-C7-O8 60°; hydrogen bond O6-H···O1 1.83 Å; hydrogen bond N9-H···O6 2.01 Å | 5.03

## O=COC[C@@](O)(C(=O)Nc1cnno1)[C@@H]1C[C@H](/C=N/O)CN1

1: O1-C2-O3-C4 -1°; C2-O3-C4-C5 -171°; O3-C4-C5-O6 70°; C4-C5-O6-H26 -97°; C4-C5-C7-O8 56°; hydrogen bond O6-H···N22 1.91 Å | 0.00
2: O1-C2-O3-C4 -4°; C2-O3-C4-C5 102°; O3-C4-C5-O6 60°; C4-C5-O6-H26 -152°; C4-C5-C7-O8 59°; hydrogen bond O6-H···N22 2.00 Å | 1.28
3: O1-C2-O3-C4 1°; C2-O3-C4-C5 172°; O3-C4-C5-O6 174°; C4-C5-O6-H26 -83°; C4-C5-C7-O8 70°; hydrogen bond O6-H···N22 2.04 Å | 1.56
4: O1-C2-O3-C4 5°; C2-O3-C4-C5 104°; O3-C4-C5-O6 -51°; C4-C5-O6-H26 101°; C4-C5-C7-O8 -100°; hydrogen bond O6-H···O8 2.00 Å; hydrogen bond N9-H···N22 1.95 Å | 2.77
5: O1-C2-O3-C4 -1°; C2-O3-C4-C5 -176°; O3-C4-C5-O6 174°; C4-C5-O6-H26 124°; C4-C5-C7-O8 -124°; hydrogen bond O6-H···O8 1.96 Å | 3.12

## O=COC[C@@](O)(C(=O)Nc1cnno1)[C@@H]1C[C@H](/C=N\O)CN1

1: O1-C2-O3-C4 2°; C2-O3-C4-C5 175°; O3-C4-C5-O6 178°; C4-C5-O6-H26 62°; C4-C5-C7-O8 -22°; hydrogen bond N9-H···N22 1.87 Å | 0.00
2: O1-C2-O3-C4 0°; C2-O3-C4-C5 -180°; O3-C4-C5-O6 63°; C4-C5-O6-H26 56°; C4-C5-C7-O8 -8°; hydrogen bond N9-H···N22 1.86 Å | 1.08
3: O1-C2-O3-C4 4°; C2-O3-C4-C5 116°; O3-C4-C5-O6 -59°; C4-C5-O6-H26 102°; C4-C5-C7-O8 -103°; hydrogen bond O6-H···O8 1.99 Å; hydrogen bond N9-H···N22 1.97 Å | 1.82
4: O1-C2-O3-C4 -1°; C2-O3-C4-C5 174°; O3-C4-C5-O6 -61°; C4-C5-O6-H26 -84°; C4-C5-C7-O8 59°; hydrogen bond O6-H···N22 2.02 Å; hydrogen bond N9-H···O6 2.01 Å | 1.99

## O=C(O)C/C=C/C(=O)CF

1: O1-C2-O3-H11 0°; O1-C2-C4-C5 -7°; C2-C4-C5-C6 -131°; C5-C6-C7-O8 5°; C6-C7-C9-F10 1° | 0.00
2: O1-C2-O3-H11 0°; O1-C2-C4-C5 -14°; C2-C4-C5-C6 -130°; C5-C6-C7-O8 4°; C6-C7-C9-F10 -5° | 0.02
3: O1-C2-O3-H11 0°; O1-C2-C4-C5 6°; C2-C4-C5-C6 129°; C5-C6-C7-O8 168°; C6-C7-C9-F10 -44° | 0.71
4: O1-C2-O3-H11 0°; O1-C2-C4-C5 17°; C2-C4-C5-C6 135°; C5-C6-C7-O8 -169°; C6-C7-C9-F10 35° | 1.27

## CC(=O)c1nc(C(N)=O)nc([C@@](O)(CO)S(N)(=O)=O)c1F

1: C1-C2-C4-N5 154°; N5-C6-C7-N8 5°; C6-C7-N8-H25 -180°; N10-C11-C12-O13 22°; C11-C12-O13-H27 -20°; hydrogen bond O13-H···N10 1.95 Å | 0.00
2: C1-C2-C4-N5 150°; N5-C6-C7-N8 10°; C6-C7-N8-H25 -177°; N10-C11-C12-O13 56°; C11-C12-O13-H27 154°; hydrogen bond O13-H···O15 2.00 Å; hydrogen bond O15-H···O19 1.98 Å; hydrogen bond N17-H···N10 2.24 Å | 0.18
3: C1-C2-C4-N5 17°; N5-C6-C7-N8 -3°; C6-C7-N8-H25 1°; N10-C11-C12-O13 11°; C11-C12-O13-H27 -16°; hydrogen bond O13-H···N10 1.90 Å | 0.64
4: C1-C2-C4-N5 -21°; N5-C6-C7-N8 171°; C6-C7-N8-H25 -4°; N10-C11-C12-O13 -150°; C11-C12-O13-H27 -51°; hydrogen bond N17-H···O15 2.26 Å | 2.02
5: C1-C2-C4-N5 -7°; N5-C6-C7-N8 -2°; C6-C7-N8-H25 0°; N10-C11-C12-O13 -145°; C11-C12-O13-H27 150°; hydrogen bond O13-H···O15 2.00 Å; hydrogen bond O15-H···O18 2.06 Å | 4.04

## CP(C)COCc1cccs1

1: C1-P2-C4-O5 -48°; P2-C4-O5-C6 -171°; C4-O5-C6-C7 68°; O5-C6-C7-C8 -128° | 0.00
2: C1-P2-C4-O5 49°; P2-C4-O5-C6 175°; C4-O5-C6-C7 -68°; O5-C6-C7-C8 -61° | 0.91
3: C1-P2-C4-O5 -48°; P2-C4-O5-C6 -168°; C4-O5-C6-C7 70°; O5-C6-C7-C8 53° | 0.95
4: C1-P2-C4-O5 51°; P2-C4-O5-C6 177°; C4-O5-C6-C7 65°; O5-C6-C7-C8 60° | 0.95